## Calculated enthalpies of isomers of C6H8O3 (gas phase, 298.15 K, from a machine-learned potential, ±0.008 eV)

isomer: ΔH relative to the lowest isomer listed (eV)
- CC(=O)C[C@H]1O[C@@H]1C=O: 0.000
- CC(=O)C[C@H]1O[C@H]1C=O: 0.039